## Acidities (calculated, gas phase, 298.15 K, ±3 kJ/mol)

### CC(=O)Oc1cc(Cc2ccccc2)no1

| ion formed | atom | deprotonation enthalpy (kJ/mol) |
| --- | --- | --- |
| [CH2-]C(=O)Oc1cc(Cc2ccccc2)no1 | C | 1470 |

### CN=C(CC=O)C(F)(F)F

| ion formed | atom | deprotonation enthalpy (kJ/mol) |
| --- | --- | --- |
| CN=C([CH-]C=O)C(F)(F)F | C | 1400 |

### O=C(O)CCOC(=O)Cc1ccc(F)cc1

| ion formed | atom | deprotonation enthalpy (kJ/mol) |
| --- | --- | --- |
| O=C([O-])CCOC(=O)Cc1ccc(F)cc1 | O | 1402 |
| O=C(O)CCOC(=O)[CH-]c1ccc(F)cc1 | C | 1410 |
| O=C(O)[CH-]COC(=O)Cc1ccc(F)cc1 | C | 1474 |